## Reaction energies (calculated, isolated molecules, 298.15 K, from a machine-learned potential, ±3 kJ/mol)

| reaction | heat of reaction (kJ/mol) | ΔG (kJ/mol) |
| --- | --- | --- |
| NC(CC(F)F)C(=O)O + methanol (CO) -> COC(=O)C(N)CC(F)F + water (O) | -22 | -17 |
| NCc1cccc(OCC(F)(F)F)c1 + chlorine (ClCl) -> NCc1ccc(Cl)c(OCC(F)(F)F)c1 + hydrogen chloride (Cl) | -117 | -114 |
| CC(=O)OCNC(=O)OCC=O + chlorine (ClCl) -> CC(=O)OC(Cl)NC(=O)OCC=O + hydrogen chloride (Cl) | -109 | -106 |